## Tautomeric equilibria, computed (gas phase, 298.15 K, machine-learned potential, ±2 kJ/mol)

tautomer A: tautomer B; ΔH (A to B) (kJ/mol); ΔG (A to B) (kJ/mol); B at equilibrium (%)
- COC(=O)C(=CO)CP(C)C: COC(=O)C(C=O)CP(C)C; 18.6; 15.4; <1
- C[Si](C)(C=[N+]([O-])O)C1CCC2CCCC2C1: C[Si](C)(C[N+](=O)[O-])C1CCC2CCCC2C1; -45.1; -44.5; >99